Heats of reaction (computed, gas phase, 298.15 K, machine-learned potential, ±0.8 kcal/mol)

reaction: reaction enthalpy (kcal/mol)
CON1CC(CO)CC1=O = CON1CC(C=O)CC1=O + [H][H]: 18.3
CON1CC(CO)CC1=O + ClCl = O=C1CC(CO)CN1OCCl + Cl: -31.8
CON1CC(Cc2ccccc2)CC1=O + ClCl = CON1CC(Cc2cccc(Cl)c2)CC1=O + Cl: -29.4
CON1CC(Cc2ccccc2)CC1=O + ClCl = CON1CC(Cc2ccccc2)C(Cl)C1=O + Cl: -27.1